## Bond dissociation enthalpies of Nc1[nH]ncc1B(O)O, calculated (isolated molecules, 298.15 K, machine-learned potential, ±2 kJ/mol)

bond: radicals formed; bond dissociation enthalpy (kJ/mol)
N-H: [NH]c1[nH]ncc1B(O)O + [H]; 361.4
N-H: NC1=C(B(O)O)C=N[N]1 + [H]; 380.2
C-N: [NH2] + OB(O)c1[c][nH]nc1; 469.0
O-H: Nc1[nH]ncc1B([O])O + [H]; 475.1
C-H: Nc1[nH]n[c]c1B(O)O + [H]; 487.6
C-B: Nc1[c]cn[nH]1 + O[B]O; 543.4
B-O: Nc1[nH]ncc1[B]O + [OH]; 609.3